**Heats of reaction (computed, gas phase, 298.15 K, machine-learned potential, ±1.2 kcal/mol)**

reaction	type	reaction enthalpy (kcal/mol)	Gibbs energy of reaction (kcal/mol)
CN(c1cccc(F)c1)C1Cc2ncc(F)cc2C1S(C)(=O)=O + ClCl = CN(c1cccc(F)c1Cl)C1Cc2ncc(F)cc2C1S(C)(=O)=O + Cl	chlorination of the aromatic ring	-23.6	-23.1
CN(c1cccc(F)c1)C1Cc2ncc(F)cc2C1S(C)(=O)=O + O[N+](=O)[O-] = CN(c1cc(F)ccc1[N+](=O)[O-])C1Cc2ncc(F)cc2C1S(C)(=O)=O + O	nitration of the aromatic ring with nitric acid	-23.2	-22.6
CN(c1cccc(F)c1)C1Cc2ncc(F)cc2C1S(C)(=O)=O + ClCl = CS(=O)(=O)C1c2cc(F)cnc2CC1N(CCl)c1cccc(F)c1 + Cl	chlorination of a saturated carbon	-31.2	-30.4
CN(c1cccc(F)c1)C1Cc2ncc(F)cc2C1S(C)(=O)=O + O[N+](=O)[O-] = CN(c1cccc(F)c1)C1Cc2ncc(F)c([N+](=O)[O-])c2C1S(C)(=O)=O + O	nitration of the aromatic ring with nitric acid	-19.6	-17.9
CN(c1cccc(F)c1)C1Cc2ncc(F)cc2C1S(C)(=O)=O + ClCl = CN(c1cccc(F)c1)C1(Cl)Cc2ncc(F)cc2C1S(C)(=O)=O + Cl	chlorination of a saturated carbon	-29.2	-28.3
CN(c1cccc(F)c1)C1Cc2ncc(F)cc2C1S(C)(=O)=O + ClCl = CN(c1cc(F)cc(Cl)c1)C1Cc2ncc(F)cc2C1S(C)(=O)=O + Cl	chlorination of the aromatic ring	-28.5	-27.8
CN(c1cccc2nccnc12)C1CCC2CCCC2CC1 + O[N+](=O)[O-] = CN(c1ccc([N+](=O)[O-])c2nccnc12)C1CCC2CCCC2CC1 + O	nitration of the aromatic ring with nitric acid	-23.2	-21.9
CN(c1cccc2nccnc12)C1CCC2CCCC2CC1 + ClCl = CN(c1cccc2nc(Cl)cnc12)C1CCC2CCCC2CC1 + Cl	chlorination of the aromatic ring	-31.1	-30.5
CN(c1cccc2nccnc12)C1CCC2CCCC2CC1 + O[N+](=O)[O-] = CN(c1cc([N+](=O)[O-])cc2nccnc12)C1CCC2CCCC2CC1 + O	nitration of the aromatic ring with nitric acid	-30.1	-28.6
CN(c1cccc2nccnc12)C1CCC2CCCC2CC1 + ClCl = CN(c1ccc(Cl)c2nccnc12)C1CCC2CCCC2CC1 + Cl	chlorination of the aromatic ring	-26.9	-26.4
CN(c1cccc2nccnc12)C1CCC2CCCC2CC1 + ClCl = CN(c1cccc2nccnc12)C1CCC2CC(Cl)CC2CC1 + Cl	chlorination of a saturated carbon	-30.9	-30.1
CN(c1cccc2nccnc12)C1CCC2CCCC2CC1 + ClCl = CN(c1cccc2nccnc12)C1CCC2CCC(Cl)C2CC1 + Cl	chlorination of a saturated carbon	-32.3	-31.6
CN(c1ccccc1)C1CCCCC1C(N)=O + O = CN(c1ccccc1)C1CCCCC1C(=O)O + N	hydrolysis of the C(=O)-N bond	3.4	3.0
CN(c1ccccc1)C1CCCCC1C(N)=O + ClCl = CN(c1ccccc1Cl)C1CCCCC1C(N)=O + Cl	chlorination of the aromatic ring	-28.1	-27.2
CN(c1ccccc1)C1CCCCC1C(N)=O + ClCl = NC(=O)C1CCCCC1N(CCl)c1ccccc1 + Cl	chlorination of a saturated carbon	-34.0	-33.2
CN(c1ccccc1)C1CCCCC1C(N)=O + C = CC1CCCCC1N(C)c1ccccc1 + NC=O	exchange of groups with methane	9.3	6.4
CN(c1ccccc1)C1CCCCC1C(N)=O + ClCl = CN(c1ccc(Cl)cc1)C1CCCCC1C(N)=O + Cl	chlorination of the aromatic ring	-28.6	-28.2
CN(c1ccccc1)C1CCCCC1C(N)=O + O[N+](=O)[O-] = CN(c1cccc([N+](=O)[O-])c1)C1CCCCC1C(N)=O + O	nitration of the aromatic ring with nitric acid	-30.3	-29.5
CN(c1ccccc1)C1CCCCC1C(N)=O + O[N+](=O)[O-] = CN(c1ccccc1[N+](=O)[O-])C1CCCCC1C(N)=O + O	nitration of the aromatic ring with nitric acid	-26.3	-24.5
CN(c1ccccc1)C1CCCCC1C(N)=O + ClCl = CN(c1ccccc1)C1CCCCC1(Cl)C(N)=O + Cl	chlorination of a saturated carbon	-27.1	-26.2